# Bonds broken and formed, calculated (gas phase, 298.15 K, bond dissociation enthalpies in kJ/mol, ±2 kJ/mol)

NC1CCC([N+](=O)[O-])CC1 + C -> CC1CCC(N)CC1 + O=[NH+][O-]
Broken: C-N in NC1CCC([N+](=O)[O-])CC1 264.5, C-H in C 438.0
Formed: C-C in CC1CCC(N)CC1 374.0, N-H in O=[NH+][O-] 294.5
ΔH = 702.5 - 668.5 = 34.0 kJ/mol